Calculated positions (Å), molecules relaxed and distorted. Atoms in the order of the SMILES, hydrogens last

# COC/C=C\c1ccncc1

Relaxed:
atom x y z
C1 -3.08 1.25 -0.12
O2 -2.08 0.90 0.80
C3 -0.87 1.60 0.53
C4 0.15 1.24 1.56
C5 1.08 0.29 1.44
C6 1.25 -0.63 0.30
C7 2.53 -1.00 -0.11
C8 2.67 -1.87 -1.19
N9 1.64 -2.39 -1.86
C10 0.42 -2.04 -1.45
C11 0.17 -1.18 -0.39
H12 -3.97 0.68 0.13
H13 -2.78 1.01 -1.15
H14 -3.31 2.32 -0.07
H15 -0.51 1.34 -0.47
H16 -1.06 2.67 0.55
H17 0.14 1.83 2.47
H18 1.80 0.18 2.24
H19 3.40 -0.62 0.39
H20 3.66 -2.16 -1.52
H21 -0.40 -2.48 -2.00
H22 -0.84 -0.97 -0.08

1.55 eV higher:
atom x y z
C1 -3.05 1.28 -0.19
O2 -2.06 0.93 0.74
C3 -0.89 1.63 0.61
C4 0.12 1.25 1.59
C5 1.07 0.29 1.45
C6 1.22 -0.61 0.34
C7 2.59 -1.01 0.00
C8 2.63 -1.90 -1.22
N9 1.72 -2.44 -1.92
C10 0.46 -2.11 -1.40
C11 0.18 -1.15 -0.42
H12 -3.94 0.69 0.16
H13 -2.77 1.00 -1.19
H14 -3.32 2.30 -0.13
H15 -0.46 1.29 -0.43
H16 -1.05 2.69 0.54
H17 0.15 1.76 2.43
H18 1.85 0.12 2.21
H19 3.44 -0.66 0.45
H20 3.61 -2.14 -1.56
H21 -0.37 -2.53 -1.98
H22 -0.78 -1.05 -0.02

# CC(=O)/C=C\C=C\Cc1ccccc1

1.60 eV higher:
atom x y z
C1 5.01 -0.86 2.11
C2 3.70 -0.82 1.28
O3 3.73 -0.44 0.18
C4 2.52 -1.15 2.09
C5 1.34 -1.23 1.58
C6 0.89 -0.95 0.21
C7 -0.42 -1.07 0.00
C8 -0.99 -0.71 -1.41
C9 -2.06 0.35 -1.40
C10 -1.59 1.62 -1.09
C11 -2.52 2.65 -1.00
C12 -3.88 2.46 -1.25
C13 -4.30 1.12 -1.58
C14 -3.37 0.07 -1.60
H15 5.00 -0.15 3.03
H16 5.88 -0.42 1.40
H17 5.22 -1.86 2.42
H18 2.68 -1.47 3.11
H19 0.54 -1.56 2.37
H20 1.62 -0.69 -0.50
H21 -1.16 -1.38 0.67
H22 -0.22 -0.53 -2.15
H23 -1.51 -1.71 -1.88
H24 -0.56 1.80 -0.96
H25 -2.22 3.67 -0.85
H26 -4.60 3.22 -1.19
H27 -5.34 0.95 -1.71
H28 -3.63 -0.85 -1.91

Relaxed:
atom x y z
C1 5.05 -0.82 2.09
C2 3.76 -0.77 1.31
O3 3.74 -0.40 0.15
C4 2.56 -1.19 2.06
C5 1.30 -1.27 1.58
C6 0.85 -0.98 0.24
C7 -0.45 -1.10 -0.09
C8 -1.00 -0.79 -1.45
C9 -2.01 0.34 -1.39
C10 -1.59 1.63 -1.09
C11 -2.50 2.68 -1.02
C12 -3.85 2.44 -1.24
C13 -4.28 1.15 -1.54
C14 -3.36 0.11 -1.61
H15 4.98 -0.19 2.97
H16 5.87 -0.48 1.46
H17 5.24 -1.84 2.43
H18 2.72 -1.45 3.10
H19 0.53 -1.59 2.27
H20 1.58 -0.66 -0.49
H21 -1.16 -1.41 0.67
H22 -0.19 -0.53 -2.12
H23 -1.49 -1.68 -1.86
H24 -0.54 1.82 -0.91
H25 -2.16 3.67 -0.79
H26 -4.56 3.25 -1.18
H27 -5.33 0.96 -1.71
H28 -3.70 -0.90 -1.84

# CC#C/C=C/C(=O)CCN

Relaxed:
atom x y z
C1 1.93 4.87 -0.77
C2 1.45 3.50 -0.83
C3 1.04 2.36 -0.87
C4 0.56 1.02 -0.96
C5 0.28 0.25 0.10
C6 -0.22 -1.13 -0.09
O7 -0.39 -1.61 -1.19
C8 -0.51 -1.91 1.18
C9 -1.10 -3.28 0.91
N10 -2.43 -3.14 0.32
H11 2.71 5.03 -1.51
H12 1.12 5.57 -0.98
H13 2.34 5.09 0.21
H14 0.41 0.60 -1.95
H15 0.41 0.62 1.11
H16 0.43 -1.99 1.73
H17 -1.19 -1.32 1.79
H18 -0.41 -3.85 0.29
H19 -1.21 -3.81 1.86
H20 -2.33 -2.83 -0.64
H21 -2.90 -4.04 0.29

1.45 eV higher:
atom x y z
C1 1.91 4.90 -0.82
C2 1.46 3.49 -0.86
C3 1.10 2.38 -0.87
C4 0.57 0.99 -0.96
C5 0.27 0.28 0.04
C6 -0.22 -1.13 -0.09
O7 -0.40 -1.62 -1.13
C8 -0.48 -1.90 1.26
C9 -1.09 -3.30 0.92
N10 -2.43 -3.09 0.31
H11 2.71 5.10 -1.45
H12 1.09 5.56 -1.02
H13 2.31 5.16 0.24
H14 0.41 0.59 -1.88
H15 0.32 0.60 1.22
H16 0.45 -2.04 1.74
H17 -1.21 -1.37 1.76
H18 -0.36 -3.80 0.31
H19 -1.26 -3.86 1.84
H20 -2.33 -2.85 -0.67
H21 -2.91 -4.07 0.37

# O=[N+]([O-])[C@@H]1CCC=C[C@H]1Br

2.86 eV higher:
atom x y z
O1 -0.32 2.10 -1.18
N2 0.42 1.14 -1.45
O3 0.74 0.80 -2.65
C4 0.96 0.34 -0.28
C5 0.63 -1.11 -0.51
C6 -0.98 -1.26 -0.39
C7 -1.61 -0.40 0.76
C8 -0.66 0.54 1.44
C9 0.55 0.97 0.90
Br10 1.87 0.35 2.23
H11 2.08 0.51 -0.55
H12 0.85 -1.50 -1.45
H13 1.03 -1.70 0.17
H14 -1.38 -0.89 -1.29
H15 -1.31 -2.29 -0.30
H16 -2.42 -0.69 1.13
H17 -1.33 0.94 2.29
H18 0.61 2.03 0.99

Relaxed:
atom x y z
O1 -0.33 2.08 -1.26
N2 0.41 1.15 -1.50
O3 0.73 0.77 -2.62
C4 1.00 0.36 -0.35
C5 0.58 -1.09 -0.50
C6 -0.93 -1.23 -0.39
C7 -1.48 -0.46 0.78
C8 -0.80 0.50 1.40
C9 0.55 0.95 0.97
Br10 1.88 0.43 2.34
H11 2.08 0.47 -0.48
H12 0.95 -1.49 -1.44
H13 1.06 -1.64 0.32
H14 -1.41 -0.88 -1.31
H15 -1.20 -2.28 -0.29
H16 -2.48 -0.70 1.12
H17 -1.23 1.02 2.25
H18 0.62 2.04 0.96